Calculated positions (Å), relaxed molecules. Atoms in the order of the SMILES, hydrogens last

## CC[C@H]1C[C@@H]1/C=C/C(F)(F)F

22
CC[C@H]1C[C@@H]1/C=C/C(F)(F)F
C 1.086 -1.341 -2.567
C 1.211 0.125 -2.178
C 0.873 0.361 -0.730
C 0.338 1.688 -0.282
C -0.580 0.498 -0.326
C -1.057 -0.169 0.900
C -0.923 0.307 2.136
C -1.372 -0.440 3.341
F -1.938 -1.615 3.053
F -2.267 0.268 4.048
F -0.345 -0.687 4.170
H 1.331 -1.497 -3.617
H 1.756 -1.959 -1.970
H 0.070 -1.698 -2.400
H 0.545 0.732 -2.795
H 2.225 0.480 -2.374
H 1.493 -0.161 -0.013
H 0.645 2.064 0.682
H 0.196 2.446 -1.037
H -1.275 0.461 -1.155
H -1.531 -1.134 0.767
H -0.481 1.270 2.348

Bonds of each atom but hydrogen, with their lengths:
C1: C2 1.522, H12 1.089, H13 1.090, H14 1.090
C2: C1 1.522, C3 1.506, H15 1.092, H16 1.092
C3: C2 1.506, C4 1.499, C5 1.514, H17 1.082
C4: C3 1.499, C5 1.504, H18 1.079, H19 1.079
C5: C3 1.514, C4 1.504, C6 1.475, H20 1.082
C6: C5 1.475, C7 1.331, H21 1.083
C7: C6 1.331, C8 1.487, H22 1.081
C8: C7 1.487, F9 1.336, F10 1.342, F11 1.343
F9: C8 1.336
F10: C8 1.342
F11: C8 1.343

Double bond: C6=C7

Angles: C1–C2–C3 112°, C2–C3–C4 120°, C2–C3–C5 119°, C4–C3–C5 60°, C3–C4–C5 61°, C3–C5–C4 60°, C3–C5–C6 119°, C4–C5–C6 122°, C5–C6–C7 125°, C6–C7–C8 123°, C7–C8–F9 113°, C7–C8–F10 111°, C7–C8–F11 111°, F9–C8–F10 107°, F9–C8–F11 107°, F10–C8–F11 106°

## C=C(/C=C\CCl)C(F)(F)F

16
C=C(/C=C\CCl)C(F)(F)F
C 0.854 -1.101 -0.842
C 0.824 -0.282 0.212
C 0.176 1.037 0.242
C -1.040 1.328 -0.238
C -1.991 0.349 -0.826
Cl -1.988 0.452 -2.623
C 1.530 -0.664 1.484
F 2.434 0.264 1.830
F 2.171 -1.829 1.396
F 0.666 -0.762 2.503
H 1.362 -2.051 -0.793
H 0.385 -0.814 -1.772
H 0.744 1.832 0.710
H -1.379 2.353 -0.186
H -1.738 -0.675 -0.574
H -3.012 0.563 -0.524

Bonds of each atom but hydrogen, with their lengths:
C1: C2 1.335, H11 1.078, H12 1.080
C2: C1 1.335, C3 1.470, C7 1.504
C3: C2 1.470, C4 1.339, H13 1.083
C4: C3 1.339, C5 1.486, H14 1.081
C5: C4 1.486, Cl6 1.800, H15 1.084, H16 1.086
Cl6: C5 1.800
C7: C2 1.504, F8 1.341, F9 1.333, F10 1.340
F8: C7 1.341
F9: C7 1.333
F10: C7 1.340

Double bonds: C1=C2, C3=C4

Angles: C1–C2–C3 125°, C1–C2–C7 120°, C3–C2–C7 115°, C2–C3–C4 126°, C3–C4–C5 125°, C4–C5–Cl6 111°, C2–C7–F8 111°, C2–C7–F9 113°, C2–C7–F10 111°, F8–C7–F9 107°, F8–C7–F10 107°, F9–C7–F10 107°